Computed conformers of COc1cnccc1C(=O)OCCC[C@H]1C[C@H]2SCN[C@@H]2NCN1 (gas phase, atoms numbered as in the SMILES, hydrogens last, from a machine-learned potential, ±0.1 kcal/mol)

conformer	shape	ΔE (kcal/mol)
1	C1-O2-C3-C4 -2°; C7-C8-C9-O10 18°; C8-C9-O11-C12 166°; C9-O11-C12-C13 -78°; O11-C12-C13-C14 -59°	0.00
2	C1-O2-C3-C4 4°; C7-C8-C9-O10 24°; C8-C9-O11-C12 -176°; C9-O11-C12-C13 74°; O11-C12-C13-C14 44°	0.70
3	C1-O2-C3-C4 2°; C7-C8-C9-O10 -34°; C8-C9-O11-C12 -170°; C9-O11-C12-C13 157°; O11-C12-C13-C14 -77°	1.72
4	C1-O2-C3-C4 -2°; C7-C8-C9-O10 148°; C8-C9-O11-C12 -179°; C9-O11-C12-C13 80°; O11-C12-C13-C14 50°	6.18
5	C1-O2-C3-C4 1°; C7-C8-C9-O10 -149°; C8-C9-O11-C12 -178°; C9-O11-C12-C13 178°; O11-C12-C13-C14 175°	7.48